Enthalpies of homolysis (computed, gas phase, 298.15 K, ±0.019 eV)

NCC1CCC1N

bond	radicals formed	enthalpy of homolysis (eV)
C-H	NCC1C[CH]C1N + [H]	4.385
C-H	NCC1[CH]CC1N + [H]	4.359
C-H	NC[C]1CCC1N + [H]	4.335
N-H	[NH]CC1CCC1N + [H]	4.319
N-H	[NH]C1CCC1CN + [H]	4.313
C-H	NCC1CC[C]1N + [H]	4.052
C-H	N[CH]C1CCC1N + [H]	3.946
C-N	NCC1[CH]CC1 + [NH2]	3.881
C-C	[CH2]N + NC1[CH]CC1	3.674
C-N	[NH2] + [CH2]C1CCC1N	3.670

CSCOC(F)(F)F

bond	radicals formed	enthalpy of homolysis (eV)
C-F	CSCO[C](F)F + [F]	5.555
C-O	CSC[O] + F[C](F)F	4.390
C-H	[CH2]SCOC(F)(F)F + [H]	4.151
C-H	CS[CH]OC(F)(F)F + [H]	4.108
C-O	[CH2]SC + [O]C(F)(F)F	3.887
C-S	[CH3] + FC(F)(F)OC[S]	3.244
C-S	C[S] + [CH2]OC(F)(F)F	3.143

CC(=N)Br

bond	radicals formed	enthalpy of homolysis (eV)
C-H	[CH2]C(=N)Br + [H]	4.114
N-H	CC(=[N])Br + [H]	4.066
C-C	[CH3] + N=[C]Br	4.003
C-Br	C[C]=N + [Br]	3.117